Bonds broken and formed (calculated, gas phase, 298.15 K, bond dissociation enthalpies in kcal/mol, from a machine-learned potential, ±0.4 kcal/mol)

N=C(N)CCO + [H][H] -> O + CCC(=N)N; broken O-C in N=C(N)CCO 97.5, H-H in [H][H] 104.1; formed O-H in O 118.6, C-H in CCC(=N)N 101.1; ΔH 201.6 - 219.7 = -18.1 kcal/mol